## Geometry (calculated, gas phase, Å, at the energy minimum)

### C=C(/C=C\C(F)F)[N+](=O)[O-], C5H5F2NO2

Rotational constants (GHz): 2.952, 0.669, 0.601

15
C=C(/C=C\C(F)F)[N+](=O)[O-] C5H5F2NO2
O -1.2388 -2.9514 -0.5675
N -0.6351 -2.0158 -1.0633
H 1.2980 -0.2428 -1.7016
F 0.5725 1.9340 1.7961
H 0.3127 -0.5168 1.8426
O -0.4900 -1.8283 -2.2631
C 0.7120 0.0539 -0.8444
C -0.1598 -1.1966 1.1508
H 1.3136 2.0583 -0.9999
C -0.0221 -1.0116 -0.1613
H -0.7246 -2.0365 1.5224
F -0.4607 3.1780 0.3286
C -0.1321 1.8970 0.6252
C 0.7041 1.3373 -0.4732
H -1.0496 1.3413 0.8085

### C#CCOC(=O)[C@H](O)C(=O)O, C6H6O5

Rotational constants (GHz): 2.484, 0.622, 0.539

17
C#CCOC(=O)[C@H](O)C(=O)O C6H6O5
H -3.5340 1.9374 -2.5385
H 2.2503 -2.5796 0.8893
O 2.6595 -1.8757 1.4194
C -1.3046 1.6714 0.4311
H 1.7038 -0.3658 -1.1243
C 2.2317 -0.7204 0.9111
C -0.0855 -0.2826 0.0440
O -0.0512 1.0379 0.1007
H -1.0237 2.6573 0.7868
C -2.1764 1.7669 -0.7331
O -1.0587 -0.9748 0.2153
O 2.5669 0.3507 1.3226
C 1.2665 -0.8952 -0.2779
O 1.0879 -2.2555 -0.5780
C -2.8965 1.8599 -1.6928
H 0.1534 -2.4450 -0.4040
H -1.7894 1.1130 1.2284